Relaxed molecules, computed positions (Å). Atoms in the order of the SMILES, hydrogens last

atom x y z
C1 -0.322 2.649 0.448
O2 -1.631 2.185 0.195
C3 -1.633 0.890 -0.382
C4 -1.238 -0.160 0.611
C5 -0.212 -1.020 0.506
C6 0.725 -1.107 -0.597
C7 1.714 -2.014 -0.682
S8 2.012 -3.248 0.529
H9 0.247 2.737 -0.483
H10 -0.415 3.630 0.904
H11 0.219 1.985 1.127
H12 -2.658 0.720 -0.711
H13 -0.987 0.875 -1.265
H14 -1.854 -0.199 1.501
H15 -0.063 -1.723 1.319
H16 0.637 -0.406 -1.415
H17 2.379 -2.019 -1.532
H18 3.080 -3.774 -0.071

SMILES: COC/C=C\C=C/S

---

atom x y z
C1 1.559 1.346 -0.186
C2 0.948 0.194 0.128
C3 1.746 -0.879 0.715
C4 1.435 -2.110 1.134
Cl5 -0.122 -2.857 1.100
C6 -0.522 0.004 -0.119
O7 -1.066 1.168 -0.690
C8 -2.447 1.017 -0.922
H9 1.012 2.165 -0.622
H10 2.618 1.467 -0.003
H11 2.795 -0.633 0.841
H12 2.188 -2.762 1.548
H13 -0.681 -0.854 -0.783
H14 -1.032 -0.229 0.823
H15 -2.806 1.947 -1.352
H16 -2.984 0.818 0.010
H17 -2.642 0.198 -1.620

SMILES: C=C(/C=C\Cl)COC